**Heats of reaction, computed (gas phase, 298.15 K, ±0.7 kcal/mol)**

| reaction | reaction enthalpy (kcal/mol) |
| --- | --- |
| COC(N)C(=O)OCC(N)=O + water, O → COC(N)C(=O)OCC(=O)O + ammonia, N | 3.3 |
| COC(N)C(=O)OCC(N)=O + methane, C → CC(=O)OCC(N)=O + COCN | 3.1 |
| COC(N)C(=O)OCC(N)=O + chlorine, ClCl → COC(N)(Cl)C(=O)OCC(N)=O + hydrogen chloride, Cl | -30.2 |
| COC(N)C(=O)OCC(N)=O + chlorine, ClCl → COC(N)C(=O)OC(Cl)C(N)=O + hydrogen chloride, Cl | -24.8 |